# Conformers (calculated, gas phase, atoms numbered as in the SMILES, hydrogens last, ±0.004 eV)

## COCCC(=O)NCCN

conformer: shape | ΔE (eV)
- 1: C1-O2-C3-C4 180°; O2-C3-C4-C5 71°; C3-C4-C5-O6 142°; C4-C5-N7-C8 -176°; C5-N7-C8-C9 -98°; hydrogen bond N7-H···O2 2.01 Å | 0.000
- 2: C1-O2-C3-C4 -179°; O2-C3-C4-C5 71°; C3-C4-C5-O6 143°; C4-C5-N7-C8 -178°; C5-N7-C8-C9 82°; hydrogen bond N7-H···O2 2.03 Å | 0.022
- 3: C1-O2-C3-C4 179°; O2-C3-C4-C5 -71°; C3-C4-C5-O6 -139°; C4-C5-N7-C8 179°; C5-N7-C8-C9 82°; hydrogen bond N7-H···O2 2.03 Å | 0.024
- 4: C1-O2-C3-C4 -179°; O2-C3-C4-C5 70°; C3-C4-C5-O6 146°; C4-C5-N7-C8 -176°; C5-N7-C8-C9 84°; hydrogen bond N7-H···O2 2.02 Å | 0.031
- 5: C1-O2-C3-C4 -179°; O2-C3-C4-C5 72°; C3-C4-C5-O6 134°; C4-C5-N7-C8 177°; C5-N7-C8-C9 140°; hydrogen bond N7-H···O2 2.03 Å | 0.072

## C[C@@H](CCC(F)(F)F)[N+](=O)[O-]

- 1: C1-C2-C3-C4 178°; C2-C3-C4-C5 177°; C3-C4-C5-F6 -59°; C1-C2-N9-O10 119° | 0.000
- 2: C1-C2-C3-C4 178°; C2-C3-C4-C5 77°; C3-C4-C5-F6 177°; C1-C2-N9-O10 103° | 0.022
- 3: C1-C2-C3-C4 59°; C2-C3-C4-C5 179°; C3-C4-C5-F6 179°; C1-C2-N9-O10 -23° | 0.045
- 4: C1-C2-C3-C4 -67°; C2-C3-C4-C5 -177°; C3-C4-C5-F6 60°; C1-C2-N9-O10 119° | 0.064
- 5: C1-C2-C3-C4 -59°; C2-C3-C4-C5 -63°; C3-C4-C5-F6 -172°; C1-C2-N9-O10 122° | 0.066